Reaction enthalpies from bond strengths, computed (isolated molecules, 298.15 K, bond dissociation enthalpies in kcal/mol, ±0.5 kcal/mol)

C#CBCCC=C + Br → C=CBr + C#CBCC; broken C-C in C#CBCCC=C 99.5, Br-H in Br 87.2; formed C-Br in C=CBr 79.8, C-H in C#CBCC 100.5; ΔH 186.7 - 180.3 = 6.4 kcal/mol

C#CCBCB(O)O + O → C#CCO + BCB(O)O; broken C-B in C#CCBCB(O)O 96.6, O-H in O 118.6; formed C-O in C#CCO 80.6, B-H in BCB(O)O 104.0; ΔH 215.2 - 184.6 = 30.6 kcal/mol